Electron affinities of radicals (computed, isolated molecules, 298.15 K, ±2 kJ/mol)

radical: anion, electron affinity (kJ/mol)
- CC(=O)N(C(C)=O)c1c[nH]nc1[N]N: CC(=O)N(C(C)=O)c1c[nH]nc1[N-]N, 124
- CC(=O)Nc1cc(C[NH])no1: CC(=O)Nc1cc(C[NH-])no1, 127
- [S]N1CCC(Br)C1: [S-]N1CCC(Br)C1, 148
- C[CH]C(=O)C=CCC(=O)OC: C[CH-]C(=O)C=CCC(=O)OC, 191
- O=C(O)[CH]C=Cc1cccc(Br)c1: O=C(O)[CH-]C=Cc1cccc(Br)c1, 208
- [CH2]C(=O)Nc1cc(CN)no1: [CH2-]C(=O)Nc1cc(CN)no1, 225
- [CH2]C(=O)OCCOS(C)(=O)=O: [CH2-]C(=O)OCCOS(C)(=O)=O, 227
- CCC(=O)C=C[CH]C(=O)OC: CCC(=O)C=C[CH-]C(=O)OC, 232
- [CH2]S(=O)(=O)OCCOC(C)=O: [CH2-]S(=O)(=O)OCCOC(C)=O, 244
- [CH2]C(=O)N(C(C)=O)c1c[nH]nc1NN: [CH2-]C(=O)N(C(C)=O)c1c[nH]nc1NN, 250
- COC([O])Cc1ccccc1: COC([O-])Cc1ccccc1, 252
- CC(C)c1[nH]nc(C([O])C(F)F)c1C(F)(F)F: CC(C)c1[nH]nc(C([O-])C(F)F)c1C(F)(F)F, 265
- CC(=O)N(C(C)=O)C1=C[N]N=C1NN: CC(=O)N(C(C)=O)c1c[n-]nc1NN, 275
- C=CO[N]c1nc(C(C)C)nnc1S: C=CO[N-]c1nc(C(C)C)nnc1S, 292
- CC(=O)[N]c1cc(CN)no1: CC(=O)[N-]c1cc(CN)no1, 304
- C=CONc1nc(C(C)C)nnc1[S]: C=CONc1nc(C(C)C)nnc1[S-], 318
- [O]C(=O)CC=Cc1cccc(Br)c1: O=C([O-])CC=Cc1cccc(Br)c1, 365
- CC(C)C1=C(C(F)(F)F)C(C(O)C(F)F)=N[N]1: CC(C)c1[n-]nc(C(O)C(F)F)c1C(F)(F)F, 382